Computed enthalpies of homolysis (isolated molecules, 298.15 K, machine-learned potential, ±2 kJ/mol):

COc1cnc(SC)nc1:

| bond | radicals formed | enthalpy of homolysis (kJ/mol) |
| --- | --- | --- |
| C-O | methyl radical, [CH3] + CSc1ncc([O])cn1 | 260.7 |
| C-S | COc1cnc([S])nc1 + methyl radical, [CH3] | 318.6 |
| C-S | COc1cn[c]nc1 + C[S] | 362.3 |
| C-H | [CH2]Sc1ncc(OC)cn1 + hydrogen atom, [H] | 396.1 |
| C-H | [CH2]Oc1cnc(SC)nc1 + hydrogen atom, [H] | 410.6 |
| C-O | methoxy radical, C[O] + CSc1nc[c]cn1 | 425.6 |
| C-H | COc1[c]nc(SC)nc1 + hydrogen atom, [H] | 440.1 |

COc1cnc([N+](=O)[O-])nc1:

| bond | radicals formed | enthalpy of homolysis (kJ/mol) |
| --- | --- | --- |
| C-N | COc1cn[c]nc1 + O=[N+][O-] | 272.9 |
| C-O | methyl radical, [CH3] + [O]c1cnc([N+](=O)[O-])nc1 | 292.6 |
| C-H | [CH2]Oc1cnc([N+](=O)[O-])nc1 + hydrogen atom, [H] | 415.0 |
| C-O | methoxy radical, C[O] + O=[N+]([O-])c1nc[c]cn1 | 435.7 |
| C-H | COc1[c]nc([N+](=O)[O-])nc1 + hydrogen atom, [H] | 446.1 |

COc1ncc(-c2ccccc2)cn1:

| bond | radicals formed | enthalpy of homolysis (kJ/mol) |
| --- | --- | --- |
| C-O | methyl radical, [CH3] + [O]c1ncc(-c2ccccc2)cn1 | 319.1 |
| C-H | [CH2]Oc1ncc(-c2ccccc2)cn1 + hydrogen atom, [H] | 413.0 |
| C-H | COc1n[c]c(-c2ccccc2)cn1 + hydrogen atom, [H] | 443.7 |
| C-O | methoxy radical, C[O] + [c]1ncc(-c2ccccc2)cn1 | 450.3 |
| C-H | COc1ncc(-c2[c]cccc2)cn1 + hydrogen atom, [H] | 471.3 |
| C-H | COc1ncc(-c2c[c]ccc2)cn1 + hydrogen atom, [H] | 471.9 |
| C-H | COc1ncc(-c2cc[c]cc2)cn1 + hydrogen atom, [H] | 473.3 |
| C-C | COc1nc[c]cn1 + phenyl radical, [c]1ccccc1 | 505.7 |